Vibrations, computed (gas phase, harmonic)

**C[C@H]1CN[C@@]1(CN[C@@]12CCCC[C@H]1C[C@H]1CCCC[C@@H]1N2)C(=O)O, C19H33N3O2**

Harmonic vibrations (cm^-1): 17, 45, 64, 83, 90, 95, 105, 125, 154, 167, 186, 210, 212, 225, 257, 266, 273, 317, 323, 324, 336, 353, 358, 362, 392, 399, 424, 438, 453, 488, 498, 510, 522, 540, 549, 590, 593, 617, 631, 685, 709, 744, 772, 782, 786, 801, 817, 842, 852, 864, 867, 883, 895, 903, 911, 928, 936, 944, 963, 968, 975, 996, 1016, 1038, 1053, 1059, 1063, 1068, 1081, 1100, 1104, 1105, 1113, 1124, 1124, 1128, 1139, 1146, 1165, 1171, 1183, 1186, 1195, 1206, 1208, 1218, 1228, 1236, 1251, 1273, 1275, 1278, 1288, 1297, 1300, 1309, 1327, 1332, 1347, 1351, 1361, 1368, 1369, 1375, 1377, 1378, 1379, 1383, 1386, 1390, 1394, 1400, 1406, 1414, 1418, 1424, 1474, 1482, 1483, 1490, 1492, 1493, 1496, 1498, 1505, 1506, 1510, 1511, 1514, 1522, 1528, 1776, 2949, 2991, 3004, 3010, 3014, 3016, 3016, 3019, 3020, 3022, 3022, 3023, 3028, 3035, 3039, 3058, 3061, 3064, 3066, 3071, 3073, 3076, 3076, 3077, 3083, 3085, 3096, 3109, 3125, 3495, 3511, 3578, 3752
Zero-point energy: 14.051 eV
Entropy at 298.15 K (vibrations below 60 cm^-1 counted as 60): 634.3 J/(mol K)
Rotational constants (GHz): 0.285, 0.231, 0.157

**C[C@H]1CN[C@H]1N(C)C, C6H14N2**

Harmonic vibrations (cm^-1): 106, 130, 172, 235, 257, 267, 273, 335, 372, 384, 505, 545, 693, 823, 838, 913, 932, 952, 1020, 1031, 1067, 1071, 1092, 1126, 1136, 1151, 1194, 1204, 1238, 1252, 1285, 1325, 1352, 1374, 1384, 1392, 1419, 1436, 1467, 1493, 1495, 1502, 1504, 1509, 1520, 1525, 2854, 2924, 2934, 3027, 3040, 3077, 3084, 3085, 3092, 3112, 3126, 3133, 3137, 3531
Zero-point energy: 5.483 eV
Entropy at 298.15 K (vibrations below 60 cm^-1 counted as 60): 377.8 J/(mol K)
Rotational constants (GHz): 3.156, 1.683, 1.298

**C[C@H]1CN[C@H]1[N+](=O)[O-], C4H8N2O2**

Harmonic vibrations (cm^-1): 74, 133, 173, 234, 310, 337, 420, 484, 625, 679, 728, 772, 873, 905, 938, 961, 1024, 1086, 1121, 1135, 1184, 1196, 1254, 1279, 1322, 1337, 1374, 1405, 1407, 1428, 1501, 1510, 1525, 1612, 3043, 3048, 3096, 3117, 3123, 3129, 3132, 3558
Zero-point energy: 3.570 eV
Entropy at 298.15 K (vibrations below 60 cm^-1 counted as 60): 358.9 J/(mol K)
Rotational constants (GHz): 3.009, 2.094, 1.582

**C[C@H]1CN[C@@H]1[N+](=O)[O-], C4H8N2O2**

Harmonic vibrations (cm^-1): 53, 115, 192, 252, 270, 321, 396, 470, 644, 665, 758, 820, 879, 896, 937, 961, 1020, 1081, 1111, 1144, 1163, 1206, 1243, 1271, 1312, 1336, 1376, 1402, 1412, 1420, 1505, 1508, 1524, 1611, 3040, 3053, 3104, 3113, 3114, 3122, 3127, 3561
Zero-point energy: 3.565 eV
Entropy at 298.15 K (vibrations below 60 cm^-1 counted as 60): 362.7 J/(mol K)
Rotational constants (GHz): 3.628, 1.718, 1.346

**C[C@H]1CN[C@]2(C(=O)n3cnnn3)C[C@@H](C#N)C[C@H]2C1, C12H16N6O**

Harmonic vibrations (cm^-1): 26, 57, 68, 93, 102, 144, 148, 184, 194, 210, 233, 249, 265, 297, 322, 357, 377, 408, 434, 469, 475, 514, 552, 578, 607, 633, 650, 682, 718, 781, 794, 807, 830, 879, 897, 900, 926, 949, 953, 959, 986, 995, 1019, 1031, 1056, 1070, 1078, 1095, 1109, 1132, 1154, 1174, 1181, 1191, 1204, 1213, 1223, 1235, 1250, 1284, 1293, 1309, 1314, 1323, 1335, 1342, 1361, 1372, 1390, 1401, 1413, 1417, 1426, 1490, 1499, 1504, 1505, 1508, 1509, 1512, 1515, 1794, 2286, 2927, 3016, 3027, 3031, 3042, 3079, 3084, 3090, 3096, 3098, 3106, 3113, 3138, 3145, 3305, 3541
Zero-point energy: 7.815 eV
Entropy at 298.15 K (vibrations below 60 cm^-1 counted as 60): 534.9 J/(mol K)
Rotational constants (GHz): 0.538, 0.370, 0.269

**C[C@H]1CN[C@H]2[C@H](C#N)CN[C@]2(OCc2ccco2)S[C@@H]1S(C)(=O)=O, C15H21N3O4S2**

Harmonic vibrations (cm^-1): 22, 26, 41, 46, 56, 61, 80, 94, 102, 145, 156, 173, 190, 205, 216, 222, 233, 247, 258, 273, 279, 302, 323, 324, 354, 382, 398, 401, 440, 450, 461, 492, 514, 534, 551, 587, 600, 609, 636, 666, 688, 710, 741, 758, 775, 788, 824, 846, 852, 862, 883, 885, 900, 934, 944, 964, 968, 976, 986, 1009, 1015, 1024, 1034, 1049, 1060, 1072, 1092, 1108, 1111, 1126, 1139, 1151, 1177, 1184, 1196, 1213, 1220, 1234, 1241, 1256, 1260, 1283, 1299, 1310, 1321, 1330, 1351, 1354, 1354, 1370, 1375, 1400, 1403, 1409, 1424, 1428, 1447, 1458, 1462, 1495, 1498, 1511, 1515, 1526, 1533, 1549, 1653, 2296, 3017, 3023, 3032, 3038, 3046, 3061, 3070, 3080, 3091, 3092, 3094, 3105, 3112, 3142, 3166, 3175, 3258, 3269, 3292, 3537, 3574
Zero-point energy: 9.858 eV
Entropy at 298.15 K (vibrations below 60 cm^-1 counted as 60): 672.8 J/(mol K)
Rotational constants (GHz): 0.263, 0.187, 0.140